Reaction energies (calculated, gas phase, 298.15 K, from a machine-learned potential, ±3 kJ/mol):

reaction: heat of reaction (kJ/mol)
C#CCC(C)CC + ClCl ⇌ C#CCC(C)CCCl + Cl: -124
C#CCC(C)CC + ClCl ⇌ C#CCC(CC)CCl + Cl: -122
N#Cc1ncn[nH]1 + O ⇌ NC(=O)c1ncn[nH]1: -117
N#Cc1ncn[nH]1 + ClCl ⇌ N#Cc1nc(Cl)n[nH]1 + Cl: -106
Cc1cccnn1 + O[N+](=O)[O-] ⇌ Cc1cc([N+](=O)[O-])cnn1 + O: -110
Cc1cccnn1 + ClCl ⇌ ClCc1cccnn1 + Cl: -109
CC1CC2CCNCC12 + ClCl ⇌ CC1CC2C(Cl)CNCC12 + Cl: -133
CC1CC2CCNCC12 + [H][H] ⇌ CCC1CNCCC1C: -141
Cc1cncn1C(F)F + O[N+](=O)[O-] ⇌ Cc1c([N+](=O)[O-])ncn1C(F)F + O: -112
Cc1cncn1C(F)F + ClCl ⇌ Cc1c(Cl)ncn1C(F)F + Cl: -117
Fc1ccc(Cl)o1 + ClCl ⇌ Fc1oc(Cl)cc1Cl + Cl: -99
Fc1ccc(Cl)o1 + O[N+](=O)[O-] ⇌ O=[N+]([O-])c1cc(Cl)oc1F + O: -96
Cc1ccc(O)c(C)c1 + O[N+](=O)[O-] ⇌ Cc1cc(C)c([N+](=O)[O-])cc1O + O: -123
Cc1ccc(O)c(C)c1 + ClCl ⇌ Cc1ccc(O)c(CCl)c1 + Cl: -118
Oc1ccc(F)nn1 + ClCl ⇌ Oc1cc(Cl)c(F)nn1 + Cl: -108
Oc1ccc(F)nn1 + ClCl ⇌ Oc1nnc(F)cc1Cl + Cl: -109
O=CCC(=O)OCS + CO ⇌ COC(O)CC(=O)OCS: -56
O=CCC(=O)OCS + ClCl ⇌ O=CC(Cl)C(=O)OCS + Cl: -95
CN(C)C1CN1Cl + ClCl ⇌ CN(CCl)C1CN1Cl + Cl: -140
CN(C)C1CN1Cl + ClCl ⇌ CN(C)C1(Cl)CN1Cl + Cl: -125
Oc1cnccc1Br + O[N+](=O)[O-] ⇌ O=[N+]([O-])c1nccc(Br)c1O + O: -121
Oc1cnccc1Br + ClCl ⇌ Oc1cncc(Cl)c1Br + Cl: -112
CS(=O)(=O)CSCBr + ClCl ⇌ CS(=O)(=O)CSC(Cl)Br + Cl: -99
CS(=O)(=O)CSCBr + N ⇌ CS(=O)(=O)CSCN + Br: 6